**Electron affinities of radicals (computed, gas phase, 298.15 K, from a machine-learned potential, ±2 kJ/mol)**

radical                anion                   electron affinity (kJ/mol)
[S]c1ccco1             [S-]c1ccco1             208.7
[S]c1ccc(C2CO2)o1      [S-]c1ccc(C2CO2)o1      219.1
[S]c1ccc(-c2ccccc2)o1  [S-]c1ccc(-c2ccccc2)o1  222.0